## Bonds broken and formed, calculated (gas phase, 298.15 K, bond dissociation enthalpies in kJ/mol, machine-learned potential, ±2 kJ/mol)

C#CCOCC(F)(F)F + S (hydrogen sulfide) -> C#CCOCS + FC(F)F (fluoroform): ΔH 24.5 kJ/mol
  broken: C-C in C#CCOCC(F)(F)F 397.9, S-H in S (hydrogen sulfide) 380.5
  formed: C-S in C#CCOCS 307.8, C-H in FC(F)F (fluoroform) 446.1

C#CCOCC=C + CCl (chloromethane) -> C#CCOC (methoxymethylacetylene) + C=CCCl: ΔH 5.2 kJ/mol
  broken: O-C in C#CCOCC=C 300.9, C-Cl in CCl (chloromethane) 349.7
  formed: O-C in C#CCOC (methoxymethylacetylene) 355.0, C-Cl in C=CCCl 290.4

C#CCOCCC + [H][H] (hydrogen) -> C#CCOCC + C (methane): ΔH -53.2 kJ/mol
  broken: C-C in C#CCOCCC 378.6, H-H in [H][H] (hydrogen) 435.4
  formed: C-H in C#CCOCC 429.2, C-H in C (methane) 438.0

C#CCOCCO + Cl (hydrogen chloride) -> C#CCOCCl + CO (methanol): ΔH 36.9 kJ/mol
  broken: C-C in C#CCOCCO 359.5, Cl-H in Cl (hydrogen chloride) 431.1
  formed: C-Cl in C#CCOCCl 352.1, C-H in CO (methanol) 401.6

C#CCOCN + C (methane) -> CN (methylamine) + C#CCOC (methoxymethylacetylene): ΔH 51.1 kJ/mol
  broken: N-C in C#CCOCN 371.4, C-H in C (methane) 438.0
  formed: N-C in CN (methylamine) 352.4, C-H in C#CCOC (methoxymethylacetylene) 405.9

C#CCOCN(C)C + Br (hydrogen bromide) -> CN(C)CBr + C#CCO (hydroxymethylacetylene): ΔH -23.4 kJ/mol
  broken: C-O in C#CCOCN(C)C 346.4, Br-H in Br (hydrogen bromide) 364.7
  formed: C-Br in CN(C)CBr 289.7, O-H in C#CCO (hydroxymethylacetylene) 444.8